## Effects of one substituent (computed, gas phase, 298.15 K, machine-learned potential, ±1.8 kJ/mol)

### Bond dissociation enthalpy

substituent: molecule, product, bond dissociation enthalpy (kJ/mol)
isopropyl: CC(C)C(N)C(=O)NCC#N, CC(C)C([NH])C(=O)NCC#N + [H], 420
phenyl: N#CCNC(=O)C(N)c1ccccc1, N#CCNC(=O)C([NH])c1ccccc1 + [H], 423
hydroxymethyl: N#CCNC(=O)C(N)CO, N#CCNC(=O)C([NH])CO + [H], 426
ethynyl: C#CC(N)C(=O)NCC#N, C#CC([NH])C(=O)NCC#N + [H], 426
fluoro: N#CCNC(=O)C(N)F, N#CCNC(=O)C([NH])F + [H], 429
acetamido: CC(=O)NC(N)C(=O)NCC#N, CC(=O)NC([NH])C(=O)NCC#N + [H], 432
methoxy: COC(N)C(=O)NCC#N, COC([NH])C(=O)NCC#N + [H], 434
methylsulfonyl: CS(=O)(=O)C(N)C(=O)NCC#N, CS(=O)(=O)C([NH])C(=O)NCC#N + [H], 436

substituent: molecule, product, bond dissociation enthalpy (kJ/mol)
4-aminophenyl: COCC(Cl)c1ccc(N)cc1, [CH2]OC + Nc1ccc([CH]Cl)cc1, 303
chloro: COCC(Cl)Cl, [CH2]OC + Cl[CH]Cl, 348
H: COCCCl, [CH2]OC + [CH2]Cl, 356
aminomethyl: COCC(Cl)CN, [CH2]OC + NC[CH]Cl, 358
acetoxy: COCC(Cl)OC(C)=O, [CH2]OC + CC(=O)O[CH]Cl, 363
fluoro: COCC(F)Cl, [CH2]OC + F[CH]Cl, 365

### Deprotonation enthalpy

substituent: molecule, product, deprotonation enthalpy (kJ/mol)
nitro: O=[N+]([O-])CCCO, O=[N+]([O-])[CH-]CCO, 1446
formyl: O=CCCCO, O=C[CH-]CCO, 1470
acetyl: CC(=O)CCCO, CC(=O)[CH-]CCO, 1484
carboxy: O=C(O)CCCO, O=C(O)[CH-]CCO, 1501
methylsulfonyl: CS(=O)(=O)CCCO, CS(=O)(=O)[CH-]CCO, 1512
methoxycarbonyl: COC(=O)CCCO, COC(=O)[CH-]CCO, 1514
carbamoyl: NC(=O)CCCO, NC(=O)[CH-]CCO, 1524
cyano: N#CCCCO, N#C[CH-]CCO, 1530